Computed reaction enthalpies from bond strengths (isolated molecules, 298.15 K, bond dissociation enthalpies in kcal/mol, from a machine-learned potential, ±0.6 kcal/mol)

O=S(=O)(NCC(F)(F)F)c1ccccc1 + hydrogen fluoride, F -> O=S(=O)(NCF)c1ccccc1 + fluoroform, FC(F)F: ΔH 11.3 kcal/mol
  broken: C-C in O=S(=O)(NCC(F)(F)F)c1ccccc1 93.3, F-H in hydrogen fluoride, F 136.3
  formed: C-F in O=S(=O)(NCF)c1ccccc1 111.7, C-H in fluoroform, FC(F)F 106.6